# Bond strengths (computed, gas phase, 298.15 K, from a machine-learned potential, ±2 kJ/mol)

## CC(C)CC=CC=O

bond	radicals formed	bond dissociation enthalpy (kJ/mol)
C-C	C[CH]C + [CH2]C=CC=O	299
C-H	CC(C)[CH]C=CC=O + [H]	352
C-C	[CH3] + C[CH]CC=CC=O	373
C-H	CC(C)CC=C[C]=O + [H]	378
C-H	C[C](C)CC=CC=O + [H]	407
C-C	[CH]=CCC(C)C + [CH]=O	412
C-H	[CH2]C(C)CC=CC=O + [H]	426
C-C	[CH2]C(C)C + [CH]=CC=O	433
C-H	CC(C)C[C]=CC=O + [H]	454
C-H	CC(C)CC=[C]C=O + [H]	461

## C=CC=C(Oc1ccccc1)C(=O)S

bond	radicals formed	bond dissociation enthalpy (kJ/mol)
C-O	C=CC=C([O])C(=O)S + [c]1ccccc1	293
C-S	C=CC=C([C]=O)Oc1ccccc1 + [SH]	313
C-O	C=CC=[C]C(=O)S + [O]c1ccccc1	338
S-H	C=CC=C(Oc1ccccc1)C(=O)[S] + [H]	370
C-C	C=CC=[C]Oc1ccccc1 + O=[C]S	385
C-H	C=[C]C=C(Oc1ccccc1)C(=O)S + [H]	404
C-H	C=C[C]=C(Oc1ccccc1)C(=O)S + [H]	449
C-H	[CH]=CC=C(Oc1ccccc1)C(=O)S + [H]	472
C-H	C=CC=C(Oc1c[c]ccc1)C(=O)S + [H]	472
C-H	C=CC=C(Oc1cc[c]cc1)C(=O)S + [H]	476
C-H	C=CC=C(Oc1[c]cccc1)C(=O)S + [H]	476
C-C	[CH]=C + [CH]=C(Oc1ccccc1)C(=O)S	504

## C=CC=CC(=O)C(C)C

bond	radicals formed	bond dissociation enthalpy (kJ/mol)
C-C	C=CC=CC(=O)[CH]C + [CH3]	332
C-C	C=CC=C[C]=O + C[CH]C	341
C-H	C=CC=CC(=O)[C](C)C + [H]	369
C-C	[CH]=CC=C + CC(C)[C]=O	406
C-H	C=[C]C=CC(=O)C(C)C + [H]	411
C-H	C=C[C]=CC(=O)C(C)C + [H]	423
C-H	[CH2]C(C)C(=O)C=CC=C + [H]	423
C-H	C=CC=[C]C(=O)C(C)C + [H]	464
C-H	[CH]=CC=CC(=O)C(C)C + [H]	469
C-C	[CH]=C + [CH]=CC(=O)C(C)C	486